Calculated bond dissociation enthalpy by substituent (isolated molecules, 298.15 K, ±2 kJ/mol):

substituent,molecule,product,bond dissociation enthalpy (kJ/mol)
isopropyl,CC(C)c1cccc2cc(S(C)(=O)=O)[nH]c12,CC(C)c1c[c]cc2cc(S(C)(=O)=O)[nH]c12 + [H],471
tert-butyl,CC(C)(C)c1cccc2cc(S(C)(=O)=O)[nH]c12,CC(C)(C)c1c[c]cc2cc(S(C)(=O)=O)[nH]c12 + [H],473
amino,CS(=O)(=O)c1cc2cccc(N)c2[nH]1,CS(=O)(=O)c1cc2c[c]cc(N)c2[nH]1 + [H],473
cyclopropyl,CS(=O)(=O)c1cc2cccc(C3CC3)c2[nH]1,CS(=O)(=O)c1cc2c[c]cc(C3CC3)c2[nH]1 + [H],473
ethyl,CCc1cccc2cc(S(C)(=O)=O)[nH]c12,CCc1c[c]cc2cc(S(C)(=O)=O)[nH]c12 + [H],473
methyl,Cc1cccc2cc(S(C)(=O)=O)[nH]c12,Cc1c[c]cc2cc(S(C)(=O)=O)[nH]c12 + [H],474
aminomethyl,CS(=O)(=O)c1cc2cccc(CN)c2[nH]1,CS(=O)(=O)c1cc2c[c]cc(CN)c2[nH]1 + [H],474
methylthio,CSc1cccc2cc(S(C)(=O)=O)[nH]c12,CSc1c[c]cc2cc(S(C)(=O)=O)[nH]c12 + [H],474
hydroxymethyl,CS(=O)(=O)c1cc2cccc(CO)c2[nH]1,CS(=O)(=O)c1cc2c[c]cc(CO)c2[nH]1 + [H],474
mercapto,CS(=O)(=O)c1cc2cccc(S)c2[nH]1,CS(=O)(=O)c1cc2c[c]cc(S)c2[nH]1 + [H],474
vinyl,C=Cc1cccc2cc(S(C)(=O)=O)[nH]c12,C=Cc1c[c]cc2cc(S(C)(=O)=O)[nH]c12 + [H],474
bromo,CS(=O)(=O)c1cc2cccc(Br)c2[nH]1,CS(=O)(=O)c1cc2c[c]cc(Br)c2[nH]1 + [H],474
chloro,CS(=O)(=O)c1cc2cccc(Cl)c2[nH]1,CS(=O)(=O)c1cc2c[c]cc(Cl)c2[nH]1 + [H],475
carbamoyl,CS(=O)(=O)c1cc2cccc(C(N)=O)c2[nH]1,CS(=O)(=O)c1cc2c[c]cc(C(N)=O)c2[nH]1 + [H],475
acetyl,CC(=O)c1cccc2cc(S(C)(=O)=O)[nH]c12,CC(=O)c1c[c]cc2cc(S(C)(=O)=O)[nH]c12 + [H],475
acetamido,CC(=O)Nc1cccc2cc(S(C)(=O)=O)[nH]c12,CC(=O)Nc1c[c]cc2cc(S(C)(=O)=O)[nH]c12 + [H],475
methoxycarbonyl,COC(=O)c1cccc2cc(S(C)(=O)=O)[nH]c12,COC(=O)c1c[c]cc2cc(S(C)(=O)=O)[nH]c12 + [H],475
carboxy,CS(=O)(=O)c1cc2cccc(C(=O)O)c2[nH]1,CS(=O)(=O)c1cc2c[c]cc(C(=O)O)c2[nH]1 + [H],476
trifluoromethyl,CS(=O)(=O)c1cc2cccc(C(F)(F)F)c2[nH]1,CS(=O)(=O)c1cc2c[c]cc(C(F)(F)F)c2[nH]1 + [H],477
nitro,CS(=O)(=O)c1cc2cccc([N+](=O)[O-])c2[nH]1,CS(=O)(=O)c1cc2c[c]cc([N+](=O)[O-])c2[nH]1 + [H],478

substituent,molecule,product,bond dissociation enthalpy (kJ/mol)
mercapto,O=C(CCCl)C(O)S,[O]C(S)C(=O)CCCl + [H],443
2-hydroxyethyl,O=C(CCCl)C(O)CCO,[O]C(CCO)C(=O)CCCl + [H],450
H,O=C(CO)CCCl,[O]CC(=O)CCCl + [H],452
chloromethyl,O=C(CCCl)C(O)CCl,[O]C(CCl)C(=O)CCCl + [H],453
fluoromethyl,O=C(CCCl)C(O)CF,[O]C(CF)C(=O)CCCl + [H],454
methoxycarbonyl,COC(=O)C(O)C(=O)CCCl,COC(=O)C([O])C(=O)CCCl + [H],457